# Computed bonds broken and formed (isolated molecules, 298.15 K, bond dissociation enthalpies in kcal/mol, ±0.6 kcal/mol)

C=CCC(=O)c1cccc(S(C)(=O)=O)c1 + chloromethane (CCl) -> methane (C) + C=CCC(=O)c1cccc(S(=O)(=O)CCl)c1
Broken: H-C in C=CCC(=O)c1cccc(S(C)(=O)=O)c1 104.4, C-Cl in chloromethane (CCl) 83.6
Formed: H-C in methane (C) 104.7, C-Cl in C=CCC(=O)c1cccc(S(=O)(=O)CCl)c1 82.2
ΔH = 188.0 - 186.9 = 1.1 kcal/mol

CC(O)=CC(F)F + hydrogen peroxide (OO) -> methanol (CO) + OC(O)=CC(F)F
Broken: C-C in CC(O)=CC(F)F 103.7, O-O in hydrogen peroxide (OO) 50.1
Formed: C-O in methanol (CO) 91.8, C-O in OC(O)=CC(F)F 114.9
ΔH = 153.8 - 206.7 = -52.9 kcal/mol